Calculated bonds broken and formed (isolated molecules, 298.15 K, bond dissociation enthalpies in kJ/mol, ±1.8 kJ/mol)

CS(=O)CS + C (methane) -> CC(S)S(C)=O + [H][H] (hydrogen): ΔH 41.8 kJ/mol
  broken: C-H in CS(=O)CS 379.5, C-H in C (methane) 438.0
  formed: C-C in CC(S)S(C)=O 340.3, H-H in [H][H] (hydrogen) 435.4